Conformers (calculated, isolated molecules, atoms numbered as in the SMILES, hydrogens last, ±0.1 kcal/mol)

FC(F)(F)c1ccc(/C=C\C=N\C2CCC2)cc1

conformer,shape,energy above the lowest (kcal/mol)
1,F1-C2-C5-C6 70°; C7-C8-C9-C10 -141°; C9-C10-C11-N12 -174°; C11-N12-C13-C14 -128°,0.00
2,F1-C2-C5-C6 38°; C7-C8-C9-C10 139°; C9-C10-C11-N12 178°; C11-N12-C13-C14 -125°,0.02
3,F1-C2-C5-C6 133°; C7-C8-C9-C10 141°; C9-C10-C11-N12 172°; C11-N12-C13-C14 125°,0.03
4,F1-C2-C5-C6 -37°; C7-C8-C9-C10 140°; C9-C10-C11-N12 175°; C11-N12-C13-C14 133°,0.69
5,F1-C2-C5-C6 9°; C7-C8-C9-C10 138°; C9-C10-C11-N12 177°; C11-N12-C13-C14 135°,0.73

FC(F)(F)c1ccc(/C=C\C=N\CCl)cc1

conformer,shape,energy above the lowest (kcal/mol)
1,F1-C2-C5-C6 -39°; C7-C8-C9-C10 139°; C9-C10-C11-N12 176°; C11-N12-C13-Cl14 2°,0.00
2,F1-C2-C5-C6 66°; C7-C8-C9-C10 140°; C9-C10-C11-N12 175°; C11-N12-C13-Cl14 1°,0.00
3,F1-C2-C5-C6 156°; C7-C8-C9-C10 42°; C9-C10-C11-N12 -173°; C11-N12-C13-Cl14 -110°,3.27
4,F1-C2-C5-C6 -47°; C7-C8-C9-C10 139°; C9-C10-C11-N12 173°; C11-N12-C13-Cl14 109°,3.28
5,F1-C2-C5-C6 30°; C7-C8-C9-C10 90°; C9-C10-C11-N12 -180°; C11-N12-C13-Cl14 180°,6.95

FC(F)(F)c1ccc(/N=C\C=C/C2CC2)cc1

conformer,shape,energy above the lowest (kcal/mol)
1,F1-C2-C5-C6 129°; C7-C8-N9-C10 83°; N9-C10-C11-C12 -180°; C11-C12-C13-C14 -145°,0.00
2,F1-C2-C5-C6 119°; C7-C8-N9-C10 54°; N9-C10-C11-C12 50°; C11-C12-C13-C14 157°,2.38
3,F1-C2-C5-C6 28°; C7-C8-N9-C10 -69°; N9-C10-C11-C12 177°; C11-C12-C13-C14 -53°,2.47
4,F1-C2-C5-C6 36°; C7-C8-N9-C10 121°; N9-C10-C11-C12 173°; C11-C12-C13-C14 -47°,2.48
5,F1-C2-C5-C6 -153°; C7-C8-N9-C10 91°; N9-C10-C11-C12 -180°; C11-C12-C13-C14 145°,2.67

FC(F)(F)c1ccc(/N=C\C=C\C2CC2)cc1

conformer,shape,energy above the lowest (kcal/mol)
1,F1-C2-C5-C6 32°; C7-C8-N9-C10 -93°; N9-C10-C11-C12 180°; C11-C12-C13-C14 40°,0.00
2,F1-C2-C5-C6 89°; C7-C8-N9-C10 76°; N9-C10-C11-C12 -180°; C11-C12-C13-C14 5°,0.13
3,F1-C2-C5-C6 37°; C7-C8-N9-C10 83°; N9-C10-C11-C12 -180°; C11-C12-C13-C14 76°,0.13
4,F1-C2-C5-C6 -28°; C7-C8-N9-C10 -113°; N9-C10-C11-C12 -179°; C11-C12-C13-C14 75°,0.13
5,F1-C2-C5-C6 51°; C7-C8-N9-C10 -114°; N9-C10-C11-C12 -178°; C11-C12-C13-C14 9°,0.17

FC(F)/N=C/C=C/[SiH3]

conformer,shape,energy above the lowest (kcal/mol)
1,F1-C2-N4-C5 10°; N4-C5-C6-C7 180°,0.00
2,F1-C2-N4-C5 61°; N4-C5-C6-C7 180°,1.87
3,F1-C2-N4-C5 -130°; N4-C5-C6-C7 -8°,2.45
4,F1-C2-N4-C5 58°; N4-C5-C6-C7 2°,4.36

15
FC(F)/N=C/C=C/[SiH3] conformer 1, 0.00 kcal/mol
F 0.157 3.300 1.222
C -1.055 2.987 0.682
F -1.288 3.899 -0.283
N -1.121 1.692 0.103
C -0.154 0.887 0.307
C -0.182 -0.455 -0.261
C 0.823 -1.328 -0.076
Si 0.824 -3.044 -0.791
H -1.805 3.097 1.463
H 0.719 1.159 0.900
H -1.059 -0.705 -0.846
H 1.666 -0.993 0.523
H 0.895 -4.043 0.291
H 1.997 -3.224 -1.668
H -0.417 -3.228 -1.564

15
FC(F)/N=C/C=C/[SiH3] conformer 2, 1.87 kcal/mol
F -0.220 -1.682 -3.216
C 0.628 -2.194 -2.288
F -0.035 -3.207 -1.674
N 1.020 -1.188 -1.348
C 0.059 -0.677 -0.677
C 0.315 0.360 0.311
C -0.671 0.921 1.030
Si -0.377 2.248 2.299
H 1.488 -2.610 -2.802
H -0.980 -0.988 -0.810
H 1.352 0.653 0.430
H -1.682 0.566 0.845
H -1.111 3.473 1.928
H 1.070 2.525 2.355
H -0.856 1.800 3.620

15
FC(F)/N=C/C=C/[SiH3] conformer 3, 2.45 kcal/mol
F 1.034 1.249 -3.397
C 1.640 0.419 -2.524
F 2.780 1.049 -2.125
N 0.732 0.131 -1.475
C 1.129 0.260 -0.271
C 0.230 -0.018 0.860
C -1.080 -0.268 0.718
Si -2.213 -0.599 2.151
H 1.929 -0.491 -3.046
H 2.142 0.583 -0.037
H 0.688 0.006 1.842
H -1.464 -0.261 -0.299
H -2.916 -1.881 1.955
H -3.221 0.473 2.262
H -1.410 -0.653 3.387

15
FC(F)/N=C/C=C/[SiH3] conformer 4, 4.36 kcal/mol
F 0.422 0.189 3.604
C -0.721 -0.150 2.953
F -0.932 -1.469 3.203
N -0.606 0.092 1.548
C 0.351 -0.526 0.970
C 0.600 -0.379 -0.470
C -0.125 0.424 -1.265
Si 0.195 0.608 -3.084
H -1.540 0.415 3.384
H 1.021 -1.186 1.523
H 1.421 -0.964 -0.871
H -0.927 0.978 -0.784
H -1.000 0.210 -3.853
H 1.334 -0.254 -3.453
H 0.508 2.013 -3.406

FC(F)/N=C/C=C\[SiH3]

conformer,shape,energy above the lowest (kcal/mol)
1,F1-C2-N4-C5 10°; N4-C5-C6-C7 -179°,0.00
2,F1-C2-N4-C5 129°; N4-C5-C6-C7 -2°,0.05

15
FC(F)/N=C/C=C\[SiH3] conformer 1, 0.00 kcal/mol
F 0.003 2.235 1.921
C 0.975 2.561 1.022
F 2.094 2.789 1.740
N 1.253 1.550 0.066
C 0.466 0.547 -0.001
C 0.723 -0.500 -0.980
C -0.045 -1.592 -1.145
Si -1.595 -2.104 -0.244
H 0.675 3.484 0.530
H -0.396 0.445 0.655
H 1.604 -0.341 -1.591
H 0.281 -2.283 -1.918
H -1.355 -3.405 0.408
H -2.008 -1.119 0.770
H -2.676 -2.267 -1.233

15
FC(F)/N=C/C=C\[SiH3] conformer 2, 0.05 kcal/mol
F -0.954 -1.579 -2.385
C -1.370 -1.530 -1.104
F -2.702 -1.254 -1.140
N -0.598 -0.559 -0.417
C -1.194 0.338 0.267
C -0.415 1.340 0.996
C 0.929 1.354 1.012
Si 2.085 0.158 0.145
H -1.244 -2.513 -0.655
H -2.279 0.387 0.327
H -0.986 2.086 1.536
H 1.389 2.151 1.587
H 3.444 0.611 0.520
H 1.969 0.233 -1.320
H 1.925 -1.223 0.631